## Reaction energies, computed (gas phase, 298.15 K, ±0.03 eV)

reaction	type	heat of reaction (eV)	ΔG (eV)	log10 K
CCc1cc2ccc(C(C)C)cc2o1 + chlorine (ClCl) -> CC(C)c1ccc2cc(CCCl)oc2c1 + hydrogen chloride (Cl)	chlorination of a saturated carbon	-1.217	-1.199	20.3
CCc1cc2ccc(C(C)C)cc2o1 + nitric acid (O[N+](=O)[O-]) -> CCc1cc2ccc(C(C)C)c([N+](=O)[O-])c2o1 + water (O)	nitration of the aromatic ring with nitric acid	-1.064	-1.009	17.1
CCc1cc2ccc(C(C)C)cc2o1 + chlorine (ClCl) -> CCc1cc2cc(Cl)c(C(C)C)cc2o1 + hydrogen chloride (Cl)	chlorination of the aromatic ring	-1.259	-1.226	20.7
CCc1cc2ccc(C(C)C)cc2o1 + methane (C) -> ethane (CC) + Cc1cc2ccc(C(C)C)cc2o1	exchange of groups with methane	0.109	0.067	-1.1
CCSCCN + methane (C) -> CCSCC + methylamine (CN)	exchange of groups with methane	0.235	0.158	-2.7
CCSCCN + hydrogen peroxide (OO) -> CCS(=O)CCN + water (O)	oxidation of the sulfur atom with hydrogen peroxide	-2.284	-2.200	37.2
CCSCCN + methane (C) -> ethane (CC) + CSCCN	exchange of groups with methane	0.133	0.086	-1.5
CCSCCN + chlorine (ClCl) -> CCSCC(N)Cl + hydrogen chloride (Cl)	chlorination of a saturated carbon	-1.520	-1.487	25.1
CC(=O)NC(CC(F)F)N=O + methane (C) -> ethane (CC) + O=CNC(CC(F)F)N=O	exchange of groups with methane	0.409	0.408	-6.9
CC(=O)NC(CC(F)F)N=O + chlorine (ClCl) -> CC(=O)NC(N=O)C(Cl)C(F)F + hydrogen chloride (Cl)	chlorination of a saturated carbon	-1.075	-1.065	18.0
CC(=O)NC(CC(F)F)N=O + chlorine (ClCl) -> CC(=O)NC(CC(F)(F)Cl)N=O + hydrogen chloride (Cl)	chlorination of a saturated carbon	-1.242	-1.185	20.0
CC(=O)NC(CC(F)F)N=O + water (O) -> acetic acid (CC(=O)O) + NC(CC(F)F)N=O	hydrolysis of the C(=O)-N bond	0.064	-0.011	0.2